Effects of one substituent (calculated, isolated molecules, 298.15 K, ±0.03 eV):

Bond dissociation enthalpy

substituent        molecule                          product                                   bond dissociation enthalpy (eV)
ethyl              CCC(N)C(=O)NCCc1ccccc1            CCC(N)C(=O)[N]CCc1ccccc1 + [H]            4.784
methylsulfonyl     CS(=O)(=O)C(N)C(=O)NCCc1ccccc1    CS(=O)(=O)C(N)C(=O)[N]CCc1ccccc1 + [H]    4.844
carbamoyl          NC(=O)C(N)C(=O)NCCc1ccccc1        NC(=O)C(N)C(=O)[N]CCc1ccccc1 + [H]        4.873
carboxy            NC(C(=O)O)C(=O)NCCc1ccccc1        NC(C(=O)O)C(=O)[N]CCc1ccccc1 + [H]        4.854
formyl             NC(C=O)C(=O)NCCc1ccccc1           NC(C=O)C(=O)[N]CCc1ccccc1 + [H]           4.847
acetoxy            CC(=O)OC(N)C(=O)NCCc1ccccc1       CC(=O)OC(N)C(=O)[N]CCc1ccccc1 + [H]       4.853
dimethylphosphino  CP(C)C(N)C(=O)NCCc1ccccc1         CP(C)C(N)C(=O)[N]CCc1ccccc1 + [H]         4.806
ethynyl            C#CC(N)C(=O)NCCc1ccccc1           C#CC(N)C(=O)[N]CCc1ccccc1 + [H]           4.825
vinyl              C=CC(N)C(=O)NCCc1ccccc1           C=CC(N)C(=O)[N]CCc1ccccc1 + [H]           4.837
amino              NC(N)C(=O)NCCc1ccccc1             NC(N)C(=O)[N]CCc1ccccc1 + [H]             4.848
methoxycarbonyl    COC(=O)C(N)C(=O)NCCc1ccccc1       COC(=O)C(N)C(=O)[N]CCc1ccccc1 + [H]       4.900
methyl             CC(N)C(=O)NCCc1ccccc1             CC(N)C(=O)[N]CCc1ccccc1 + [H]             4.805
H                  NCC(=O)NCCc1ccccc1                NCC(=O)[N]CCc1ccccc1 + [H]                4.769
nitro              NC(C(=O)NCCc1ccccc1)[N+](=O)[O-]  NC(C(=O)[N]CCc1ccccc1)[N+](=O)[O-] + [H]  4.793
cyano              N#CC(N)C(=O)NCCc1ccccc1           N#CC(N)C(=O)[N]CCc1ccccc1 + [H]           4.764
hydroxy            NC(O)C(=O)NCCc1ccccc1             NC(O)C(=O)[N]CCc1ccccc1 + [H]             4.805
isopropyl          CC(C)C(N)C(=O)NCCc1ccccc1         CC(C)C(N)C(=O)[N]CCc1ccccc1 + [H]         4.746
cyclopropyl        NC(C(=O)NCCc1ccccc1)C1CC1         NC(C(=O)[N]CCc1ccccc1)C1CC1 + [H]         4.810
bromo              NC(Br)C(=O)NCCc1ccccc1            NC(Br)C(=O)[N]CCc1ccccc1 + [H]            4.761
methoxy            COC(N)C(=O)NCCc1ccccc1            COC(N)C(=O)[N]CCc1ccccc1 + [H]            4.808
fluoro             NC(F)C(=O)NCCc1ccccc1             NC(F)C(=O)[N]CCc1ccccc1 + [H]             4.756
acetyl             CC(=O)C(N)C(=O)NCCc1ccccc1        CC(=O)C(N)C(=O)[N]CCc1ccccc1 + [H]        4.852
aminomethyl        NCC(N)C(=O)NCCc1ccccc1            NCC(N)C(=O)[N]CCc1ccccc1 + [H]            4.833
methylthio         CSC(N)C(=O)NCCc1ccccc1            CSC(N)C(=O)[N]CCc1ccccc1 + [H]            4.715
tert-butyl         CC(C)(C)C(N)C(=O)NCCc1ccccc1      CC(C)(C)C(N)C(=O)[N]CCc1ccccc1 + [H]      4.757
hydroxymethyl      NC(CO)C(=O)NCCc1ccccc1            NC(CO)C(=O)[N]CCc1ccccc1 + [H]            4.844
dimethylamino      CN(C)C(N)C(=O)NCCc1ccccc1         CN(C)C(N)C(=O)[N]CCc1ccccc1 + [H]         4.775
chloro             NC(Cl)C(=O)NCCc1ccccc1            NC(Cl)C(=O)[N]CCc1ccccc1 + [H]            4.777
acetamido          CC(=O)NC(N)C(=O)NCCc1ccccc1       CC(=O)NC(N)C(=O)[N]CCc1ccccc1 + [H]       4.870
mercapto           NC(S)C(=O)NCCc1ccccc1             NC(S)C(=O)[N]CCc1ccccc1 + [H]             4.771
trifluoromethyl    NC(C(=O)NCCc1ccccc1)C(F)(F)F      NC(C(=O)[N]CCc1ccccc1)C(F)(F)F + [H]      4.773

substituent     molecule                               product                                       bond dissociation enthalpy (eV)
4-methylphenyl  C=CC(OC(=O)CCN)c1ccc(C)cc1             C=CC(O[C]=O)c1ccc(C)cc1 + [CH2]CN             4.095
fluoro          C=CC(F)OC(=O)CCN                       C=CC(F)O[C]=O + [CH2]CN                       4.130
hydroxy         C=CC(O)OC(=O)CCN                       C=CC(O)O[C]=O + [CH2]CN                       4.148
propynyl        C=CC(C#CC)OC(=O)CCN                    C=CC(C#CC)O[C]=O + [CH2]CN                    4.108
H               C=CCOC(=O)CCN                          C=CCO[C]=O + [CH2]CN                          4.127
phenoxy         C=CC(OC(=O)CCN)Oc1ccccc1               C=CC(O[C]=O)Oc1ccccc1 + [CH2]CN               4.117
4-nitrophenyl   C=CC(OC(=O)CCN)c1ccc([N+](=O)[O-])cc1  C=CC(O[C]=O)c1ccc([N+](=O)[O-])cc1 + [CH2]CN  4.153

Proton affinity

substituent      molecule                 product                      proton affinity (eV)
benzyl           N#CCOC(=O)C(O)Cc1ccccc1  N#CC[OH+]C(=O)C(O)Cc1ccccc1  7.668
ethynyl          C#CC(O)C(=O)OCC#N        C#CC(O)C(=O)[OH+]CC#N        7.334
isopropyl        CC(C)C(O)C(=O)OCC#N      CC(C)C(O)C(=O)[OH+]CC#N      7.583
methyl           CC(O)C(=O)OCC#N          CC(O)C(=O)[OH+]CC#N          7.409
cyclopropyl      N#CCOC(=O)C(O)C1CC1      N#CC[OH+]C(=O)C(O)C1CC1      7.550
fluoro           N#CCOC(=O)C(O)F          N#CC[OH+]C(=O)C(O)F          6.972
tert-butyl       CC(C)(C)C(O)C(=O)OCC#N   CC(C)(C)C(O)C(=O)[OH+]CC#N   7.661
methoxycarbonyl  COC(=O)C(O)C(=O)OCC#N    COC(=O)C(O)C(=O)[OH+]CC#N    7.511
ethyl            CCC(O)C(=O)OCC#N         CCC(O)C(=O)[OH+]CC#N         7.549
hydroxy          N#CCOC(=O)C(O)O          N#CC[OH+]C(=O)C(O)O          7.260
methylthio       CSC(O)C(=O)OCC#N         CSC(O)C(=O)[OH+]CC#N         7.393
chloro           N#CCOC(=O)C(O)Cl         N#CC[OH+]C(=O)C(O)Cl         6.980
bromo            N#CCOC(=O)C(O)Br         N#CC[OH+]C(=O)C(O)Br         7.073
vinyl            C=CC(O)C(=O)OCC#N        C=CC(O)C(=O)[OH+]CC#N        7.496
methoxy          COC(O)C(=O)OCC#N         COC(O)C(=O)[OH+]CC#N         7.349
cyano            N#CCOC(=O)C(O)C#N        N#CC[OH+]C(=O)C(O)C#N        6.795
trifluoromethyl  N#CCOC(=O)C(O)C(F)(F)F   N#CC[OH+]C(=O)C(O)C(F)(F)F   6.996
mercapto         N#CCOC(=O)C(O)S          N#CC[OH+]C(=O)C(O)S          7.326
phenyl           N#CCOC(=O)C(O)c1ccccc1   N#CC[OH+]C(=O)C(O)c1ccccc1   7.653
H                N#CCOC(=O)CO             N#CC[OH+]C(=O)CO             7.322